Electron affinities of radicals, calculated (isolated molecules, 298.15 K, ±1.8 kJ/mol)

| radical | anion | electron affinity (kJ/mol) |
| --- | --- | --- |
| CSCC([O])CO | CSCC([O-])CO | 269.0 |
| CSCC(O)C[O] | CSCC(O)C[O-] | 251.2 |
| CSCCC[O] | CSCCC[O-] | 205.5 |
| N#C[C](CO)CO | N#C[C-](CO)CO | 212.8 |
| N#CC(C[O])CO | N#CC(C[O-])CO | 310.2 |
| N#CCC(Br)C[O] | N#CCC(Br)C[O-] | 282.8 |
| [NH]C(CO)CBr | [NH-]C(CO)CBr | 185.9 |
| NC(C[O])CBr | NC(C[O-])CBr | 229.9 |
| [NH]C(CO)CC(F)(F)F | [NH-]C(CO)CC(F)(F)F | 174.6 |
| NC(C[O])CC(F)(F)F | NC(C[O-])CC(F)(F)F | 233.2 |
| [NH]C(CO)CCO | [NH-]C(CO)CCO | 200.8 |
| NC(C[O])CCO | NC(C[O-])CCO | 269.0 |
| NC(CO)CC[O] | NC(CO)CC[O-] | 259.9 |
| [NH]C(CO)CCl | [NH-]C(CO)CCl | 181.1 |
| NC(C[O])CCl | NC(C[O-])CCl | 229.7 |
| NCC(Cl)C[O] | NCC(Cl)C[O-] | 245.5 |
| NCCC([SiH3])C[O] | NCCC([SiH3])C[O-] | 232.0 |
| O=C[C](CO)CC(F)F | O=C[C-](CO)CC(F)F | 235.5 |
| [O]CC(C=O)CC(F)F | O=CC(C[O-])CC(F)F | 261.2 |
| [O]B(O)C(CO)CO | [O-]B(O)C(CO)CO | 365.7 |